# Computed reaction enthalpies from bond strengths (isolated molecules, 298.15 K, bond dissociation enthalpies in kJ/mol, ±2 kJ/mol)

CC(C)(C)CSCCc1ccccc1 + C -> CC + CC(C)CSCCc1ccccc1: ΔH 20 kJ/mol
  broken: C-C in CC(C)(C)CSCCc1ccccc1 358, C-H in C 438
  formed: C-C in CC 377, C-H in CC(C)CSCCc1ccccc1 399

CC(C)CC(=O)OC(=O)CC(N)=O + N -> CC(C)CC(N)=O + NC(=O)CC(=O)O: ΔH -46 kJ/mol
  broken: C-O in CC(C)CC(=O)OC(=O)CC(N)=O 384, N-H in N 449
  formed: C-N in CC(C)CC(N)=O 412, O-H in NC(=O)CC(=O)O 467